## Reaction enthalpies from bond strengths (computed, isolated molecules, 298.15 K, bond dissociation enthalpies in kcal/mol, from a machine-learned potential, ±0.5 kcal/mol)

CC(C)c1coc(CN)n1 + methane (C) -> Cc1nc(C(C)C)co1 + methylamine (CN): ΔH 3.5 kcal/mol
  broken: C-C in CC(C)c1coc(CN)n1 104.5, C-H in methane (C) 104.7
  formed: C-C in Cc1nc(C(C)C)co1 113.0, C-H in methylamine (CN) 92.7